Computed deprotonation enthalpies (gas phase, 298.15 K, from a machine-learned potential, ±2 kJ/mol)

NCNC(=O)NCCO

| ion formed | atom | deprotonation enthalpy (kJ/mol) |
| --- | --- | --- |
| NC[N-]C(=O)NCCO | N | 1464 |
| NCNC(=O)[N-]CCO | N | 1478 |
| NCNC(=O)NCC[O-] | O | 1512 |

O=C(O)N1CCOC(S)C1

| ion formed | atom | deprotonation enthalpy (kJ/mol) |
| --- | --- | --- |
| O=C([O-])N1CCOC(S)C1 | O | 1407 |
| O=C(O)N1CCOC([S-])C1 | S | 1431 |

NCCC=CCO

| ion formed | atom | deprotonation enthalpy (kJ/mol) |
| --- | --- | --- |
| NCCC=CC[O-] | O | 1560 |

NC(=O)CC(=O)OCCO

| ion formed | atom | deprotonation enthalpy (kJ/mol) |
| --- | --- | --- |
| NC(=O)[CH-]C(=O)OCCO | C | 1423 |
| [NH-]C(=O)CC(=O)OCCO | N | 1439 |

OCc1ccc(-c2ccccc2)o1

| ion formed | atom | deprotonation enthalpy (kJ/mol) |
| --- | --- | --- |
| [O-]Cc1ccc(-c2ccccc2)o1 | O | 1535 |